## Calculated isomers (isolated molecules, 298.15 K)

### C12H10ClNO2 (±0.3 kcal/mol)

isomer: ΔH relative to the lowest isomer listed (kcal/mol)
- C=C/C=C(\C(=O)C(N)=O)c1ccc(Cl)cc1: 2.0
- C=C/C=C(/C(=O)C(N)=O)c1ccc(Cl)cc1: 0.0

### C8H11F3N2O (±0.6 kcal/mol)

- C=C[C@H](N/C=C/C(F)(F)F)NC(C)=O: 12.3
- N#C[C@](N)(CC1CCC1)OC(F)(F)F: 24.5
- NC(=O)[C@]12CN[C@H]1CC[C@H]2C(F)(F)F: 0.0
- C#C[C@H](OC(F)(F)F)N(C)[C@@H]1CCN1: 72.3
- CCn1cncc1OCCC(F)(F)F: 9.6

### C12H14F3N (±0.3 kcal/mol)

- Nc1ccc([C@H]2CC[C@@H](C(F)(F)F)C2)cc1: 0.0
- Nc1ccc([C@H]2CC[C@H](C(F)(F)F)C2)cc1: 0.1

### C11H11NO (±0.6 kcal/mol)

- c1cc([C@H]2[C@H]3[C@@H]2[C@@H]3[C@H]2CO2)ccn1: 19.8
- C1=CCN(Oc2ccccc2)C=C1: 0.0

### C11H18O2S (±0.2 kcal/mol)

- CC(C)(C)/C=C/C=C\C=C/S(C)(=O)=O: 4.2
- CC(C)(C)/C=C/C=C/C=C\S(C)(=O)=O: 2.1
- CC(C)(C)/C=C/C=C\C=C\S(C)(=O)=O: 1.3
- CC(C)(C)/C=C/C=C/C=C/S(C)(=O)=O: 0.0

### C11H10N2O2 (±0.7 kcal/mol)

- N#CCCC(=O)/C=C(\O)c1ccncc1: 2.5
- N#Cc1ccc(/C(O)=C/C(=O)CN)cc1: 0.0
- CO/C=N/C(=O)Cc1ccc(C#N)cc1: 7.1
- CC#CC/N=C/c1ccc([N+](=O)[O-])cc1: 104.0
- N#CCC(=O)C(=O)Cc1ccc(N)cc1: 5.3
- N#Cc1ccc(CC(=O)C(=O)CN)cc1: 7.6
- N#CCCC(=O)C(=O)Cc1ccncc1: 10.0
- N#CC/C(O)=C/C(=O)Cc1ccncc1: 4.7

### C7H9NO3 (±0.2 kcal/mol)

- C=C/C=C(\CC)C(=O)[N+](=O)[O-]: 0.0
- C=C/C=C(/CC)C(=O)[N+](=O)[O-]: 2.8

### C15H19N (±0.3 kcal/mol)

- C=CC[C@H](C=C)C[C@@H](C=C)c1ccncc1: 0.0
- C=CC[C@H](C=C)C[C@H](C=C)c1ccncc1: 0.1